Enthalpies of isomers, computed (isolated molecules, 298.15 K)

C10H18O (±0.9 kJ/mol):

{"isomer": "O[C@H]1CC[C@@H]2CCCC[C@H]2C1", "delta_h_relative_to_the_lowest_isomer_listed_kj_per_mol": 0}
{"isomer": "O[C@H]1CC[C@H]2CCCC[C@@H]2C1", "delta_h_relative_to_the_lowest_isomer_listed_kj_per_mol": 2}
{"isomer": "O[C@H]1CC[C@@H]2CCCC[C@@H]2C1", "delta_h_relative_to_the_lowest_isomer_listed_kj_per_mol": 13}
{"isomer": "O[C@H]1CC[C@H]2CCCC[C@H]2C1", "delta_h_relative_to_the_lowest_isomer_listed_kj_per_mol": 35}

C9H12O2 (±2 kJ/mol):

{"isomer": "CCc1cccc(OCO)c1", "delta_h_relative_to_the_lowest_isomer_listed_kj_per_mol": 0}
{"isomer": "COCCc1cccc(O)c1", "delta_h_relative_to_the_lowest_isomer_listed_kj_per_mol": 26}
{"isomer": "C#C[C@H]1CCC(=O)[C@H](CO)C1", "delta_h_relative_to_the_lowest_isomer_listed_kj_per_mol": 133}
{"isomer": "C#CCC[C@H](CC=C)C(=O)O", "delta_h_relative_to_the_lowest_isomer_listed_kj_per_mol": 140}
{"isomer": "C=CC/C=C/O[C@H](C=C)C=O", "delta_h_relative_to_the_lowest_isomer_listed_kj_per_mol": 232}

C4H9NO2S2 (±0.8 kJ/mol):

{"isomer": "CSC/N=C/S(C)(=O)=O", "delta_h_relative_to_the_lowest_isomer_listed_kj_per_mol": 0}
{"isomer": "CSC/N=C\\S(C)(=O)=O", "delta_h_relative_to_the_lowest_isomer_listed_kj_per_mol": 20}

C10H12O2S (±1 kJ/mol):

{"isomer": "CO/C=C/c1cccc([S@](C)=O)c1", "delta_h_relative_to_the_lowest_isomer_listed_kj_per_mol": 0}
{"isomer": "CO/C=C\\c1cccc([S@](C)=O)c1", "delta_h_relative_to_the_lowest_isomer_listed_kj_per_mol": 2}

C4H3N5O (±1.9 kJ/mol):

{"isomer": "N#CNC(=O)c1nnc[nH]1", "delta_h_relative_to_the_lowest_isomer_listed_kj_per_mol": 0}
{"isomer": "N#CO/N=C/n1cncn1", "delta_h_relative_to_the_lowest_isomer_listed_kj_per_mol": 269}

C7H13NO3 (±0.9 kJ/mol):

{"isomer": "CC/N=C(\\CC(=O)OC)OC", "delta_h_relative_to_the_lowest_isomer_listed_kj_per_mol": 0}
{"isomer": "CC/N=C(/CC(=O)OC)OC", "delta_h_relative_to_the_lowest_isomer_listed_kj_per_mol": 18}

C9H15NO (±0.9 kJ/mol):

{"isomer": "CC(C)[C@H]1C(=O)N[C@@H]1C1CC1", "delta_h_relative_to_the_lowest_isomer_listed_kj_per_mol": 0}
{"isomer": "CC(C)[C@H]1C(=O)N[C@H]1C1CC1", "delta_h_relative_to_the_lowest_isomer_listed_kj_per_mol": 5}

C9H12 (±0.8 kJ/mol):

{"isomer": "C#CC/C=C/CC(=C)C", "delta_h_relative_to_the_lowest_isomer_listed_kj_per_mol": 0}
{"isomer": "C#CC/C=C\\CC(=C)C", "delta_h_relative_to_the_lowest_isomer_listed_kj_per_mol": 6}